## Isomers of C6H8F3NO, calculated (isolated molecules, 298.15 K, ±0.2 kcal/mol)

isomer	relative enthalpy (kcal/mol)
CC/N=C\C=C/OC(F)(F)F	4.1
CC/N=C/C=C/OC(F)(F)F	0.0
CC/N=C\C=C\OC(F)(F)F	3.6
CC/N=C/C=C\OC(F)(F)F	0.2